# Bond dissociation enthalpies (computed, gas phase, 298.15 K, from a machine-learned potential, ±0.02 eV)

## CC(C)(CCl)S(C)(=O)=O

| bond | radicals formed | bond dissociation enthalpy (eV) |
| --- | --- | --- |
| C-H | [CH2]S(=O)(=O)C(C)(C)CCl + [H] | 4.522 |
| C-H | [CH2]C(C)(CCl)S(C)(=O)=O + [H] | 4.395 |
| C-H | CC(C)([CH]Cl)S(C)(=O)=O + [H] | 4.217 |
| C-C | [CH3] + C[C](CCl)S(C)(=O)=O | 3.741 |
| C-C | C[C](C)S(C)(=O)=O + [CH2]Cl | 3.666 |
| C-Cl | [CH2]C(C)(C)S(C)(=O)=O + [Cl] | 3.571 |
| C-S | CC(C)(CCl)[S](=O)=O + [CH3] | 3.028 |
| C-S | C[C](C)CCl + C[S](=O)=O | 2.876 |

## CC(C)(CCl)[N+](=O)[O-]

| bond | radicals formed | bond dissociation enthalpy (eV) |
| --- | --- | --- |
| C-H | [CH2]C(C)(CCl)[N+](=O)[O-] + [H] | 4.462 |
| C-H | CC(C)([CH]Cl)[N+](=O)[O-] + [H] | 4.254 |
| C-C | [CH3] + C[C](CCl)[N+](=O)[O-] | 3.717 |
| C-Cl | [CH2]C(C)(C)[N+](=O)[O-] + [Cl] | 3.651 |
| C-C | C[C](C)[N+](=O)[O-] + [CH2]Cl | 3.510 |
| C-N | C[C](C)CCl + O=[N+][O-] | 2.503 |

## CC(C)(CF)C(=O)O

| bond | radicals formed | bond dissociation enthalpy (eV) |
| --- | --- | --- |
| C-F | [CH2]C(C)(C)C(=O)O + [F] | 4.908 |
| O-H | CC(C)(CF)C([O])=O + [H] | 4.749 |
| C-O | CC(C)([C]=O)CF + [OH] | 4.724 |
| C-H | [CH2]C(C)(CF)C(=O)O + [H] | 4.458 |
| C-H | CC(C)([CH]F)C(=O)O + [H] | 4.360 |
| C-C | C[C](C)CF + O=[C]O | 3.861 |
| C-C | [CH3] + C[C](CF)C(=O)O | 3.548 |
| C-C | C[C](C)C(=O)O + [CH2]F | 3.525 |

## CC(C)(CF)C(F)(F)F

| bond | radicals formed | bond dissociation enthalpy (eV) |
| --- | --- | --- |
| C-F | CC(C)(CF)[C](F)F + [F] | 5.522 |
| C-F | [CH2]C(C)(C)C(F)(F)F + [F] | 4.871 |
| C-H | [CH2]C(C)(CF)C(F)(F)F + [H] | 4.497 |
| C-H | CC(C)([CH]F)C(F)(F)F + [H] | 4.377 |
| C-C | C[C](C)CF + F[C](F)F | 4.214 |
| C-C | [CH3] + C[C](CF)C(F)(F)F | 3.935 |
| C-C | C[C](C)C(F)(F)F + [CH2]F | 3.874 |

## CC(C)(CF)C(N)=O

| bond | radicals formed | bond dissociation enthalpy (eV) |
| --- | --- | --- |
| C-F | [CH2]C(C)(C)C(N)=O + [F] | 4.918 |
| N-H | CC(C)(CF)C([NH])=O + [H] | 4.871 |
| C-H | [CH2]C(C)(CF)C(N)=O + [H] | 4.445 |
| C-H | CC(C)([CH]F)C(N)=O + [H] | 4.361 |
| C-N | CC(C)([C]=O)CF + [NH2] | 4.306 |
| C-C | C[C](C)CF + N[C]=O | 3.670 |
| C-C | C[C](C)C(N)=O + [CH2]F | 3.638 |
| C-C | [CH3] + C[C](CF)C(N)=O | 3.632 |

## CC(C)(CF)S(C)(=O)=O

| bond | radicals formed | bond dissociation enthalpy (eV) |
| --- | --- | --- |
| C-F | [CH2]C(C)(C)S(C)(=O)=O + [F] | 4.843 |
| C-H | [CH2]S(=O)(=O)C(C)(C)CF + [H] | 4.523 |
| C-H | [CH2]C(C)(CF)S(C)(=O)=O + [H] | 4.383 |
| C-H | CC(C)([CH]F)S(C)(=O)=O + [H] | 4.297 |
| C-C | [CH3] + C[C](CF)S(C)(=O)=O | 3.894 |
| C-C | C[C](C)S(C)(=O)=O + [CH2]F | 3.862 |
| C-S | CC(C)(CF)[S](=O)=O + [CH3] | 3.089 |
| C-S | C[C](C)CF + C[S](=O)=O | 3.036 |

## CC(C)(CF)[N+](=O)[O-]

| bond | radicals formed | bond dissociation enthalpy (eV) |
| --- | --- | --- |
| C-F | [CH2]C(C)(C)[N+](=O)[O-] + [F] | 4.870 |
| C-H | [CH2]C(C)(CF)[N+](=O)[O-] + [H] | 4.464 |
| C-H | CC(C)([CH]F)[N+](=O)[O-] + [H] | 4.342 |
| C-C | [CH3] + C[C](CF)[N+](=O)[O-] | 3.738 |
| C-C | C[C](C)[N+](=O)[O-] + [CH2]F | 3.652 |
| C-N | C[C](C)CF + O=[N+][O-] | 2.611 |

## CC(C)(CN)C(=O)O

| bond | radicals formed | bond dissociation enthalpy (eV) |
| --- | --- | --- |
| O-H | CC(C)(CN)C([O])=O + [H] | 4.762 |
| C-O | CC(C)([C]=O)CN + [OH] | 4.747 |
| C-H | [CH2]C(C)(CN)C(=O)O + [H] | 4.427 |
| N-H | CC(C)(C[NH])C(=O)O + [H] | 4.391 |
| C-H | CC(C)([CH]N)C(=O)O + [H] | 4.108 |
| C-C | C[C](C)CN + O=[C]O | 3.976 |
| C-N | [CH2]C(C)(C)C(=O)O + [NH2] | 3.822 |
| C-C | [CH3] + C[C](CN)C(=O)O | 3.573 |
| C-C | C[C](C)C(=O)O + [CH2]N | 3.207 |